Distorted molecules, computed positions (Å) and forces (kcal/mol/Å, ±0.2). Atoms in the order of the SMILES, hydrogens last

## CC(C)CCN=O

Energy above the relaxed shape: 80.5 kcal/mol

atom x y z Fx Fy Fz
C1 1.110 0.718 -1.581 77.4 -187.2 22.8
C2 0.200 0.549 -0.342 51.1 -84.5 -75.3
C3 -1.137 0.693 -0.819 -60.6 93.3 93.0
C4 0.360 -0.901 0.324 177.3 85.6 -133.4
C5 -0.345 -1.065 1.419 -84.2 -67.0 251.8
N6 0.094 -0.166 2.606 -77.5 69.1 2.6
O7 -0.820 0.700 2.936 75.4 -78.4 -29.8
H8 2.268 0.453 -1.225 -61.4 11.8 -18.6
H9 0.923 -0.213 -2.418 6.3 61.5 49.2
H10 1.260 1.575 -2.068 -10.1 83.8 -37.7
H11 0.591 1.250 0.257 12.1 60.9 66.5
H12 -1.305 1.684 -1.243 -2.7 -8.7 -13.7
H13 -1.474 -0.101 -1.328 -24.2 -59.3 -57.1
H14 -1.770 0.723 0.111 -0.7 0.0 -18.7
H15 1.546 -0.951 0.599 -60.8 -8.4 -21.0
H16 0.062 -1.612 -0.387 4.8 -25.4 -29.7
H17 -1.408 -1.063 1.434 -24.2 14.3 -15.0
H18 -0.177 -2.096 2.016 2.0 38.6 -35.8

Bond to hydrogen, length, relaxed length, force on H away from its neighbour:
C1–H8 1.240 1.090 -65.2
C1–H9 1.266 1.092 -78.7
C1–H10 0.997 1.090 88.9
C2–H11 1.002 1.093 87.1
C3–H12 1.091 1.089 -2.2
C3–H13 1.002 1.091 84.2
C3–H14 1.125 1.089 -15.1
C4–H15 1.218 1.092 -63.6
C4–H16 1.049 1.093 36.0
C5–H17 1.063 1.089 24.0
C5–H18 1.203 1.092 -50.6

## CC(=O)/C=C\C=N/c1cccs1

Energy above the relaxed shape: 124.4 kcal/mol

atom x y z Fx Fy Fz
C1 -3.006 -1.752 -2.398 299.5 -130.9 -328.4
C2 -1.800 -1.623 -1.660 102.2 -92.0 120.7
O3 -1.172 -2.740 -1.260 -51.3 123.9 -46.7
C4 -1.462 -0.201 -0.997 -54.1 -81.6 -94.3
C5 -0.720 -0.036 0.051 32.3 39.5 44.6
C6 -0.119 -1.091 0.852 72.1 22.8 80.5
N7 0.898 -0.941 1.805 -53.8 44.4 -101.0
C8 1.600 0.346 1.683 -18.8 -5.0 -6.2
C9 2.098 1.273 0.673 -163.3 -261.9 -126.6
C10 2.834 2.206 1.064 85.2 137.6 -2.5
C11 2.843 2.198 2.389 76.1 112.2 101.6
S12 1.995 1.050 3.166 -3.5 -33.2 21.9
H13 -2.746 -1.000 -3.391 -23.9 -32.8 57.4
H14 -3.672 -1.418 -1.993 -316.1 144.9 178.9
H15 -3.115 -2.734 -3.045 0.4 39.0 51.3
H16 -1.989 0.590 -1.509 3.1 7.4 4.0
H17 -0.666 1.052 0.315 12.9 -28.4 10.3
H18 -0.586 -2.049 0.876 -4.4 -10.7 -4.2
H19 1.868 0.874 -0.407 16.5 29.6 44.4
H20 3.216 2.940 0.365 10.0 1.4 12.9
H21 3.392 2.978 3.010 -21.1 -26.4 -18.5

Bond to hydrogen, length, relaxed length, force on H away from its neighbour:
C1–H13 1.272 1.090 -69.1
C1–H14 0.848 1.090 390.8
C1–H15 1.181 1.085 -60.6
C4–H16 1.080 1.082 2.0
C5–H17 1.121 1.085 -24.5
C6–H18 1.066 1.082 11.4
C9–H19 1.174 1.079 -54.1
C10–H20 1.083 1.079 -3.8
C11–H21 1.138 1.076 -38.4

## C=CN(C)CCF

Energy above the relaxed shape: 61.5 kcal/mol

atom x y z Fx Fy Fz
C1 0.089 0.077 2.416 13.9 -76.8 -35.2
C2 0.122 0.601 1.215 30.9 113.8 -48.9
N3 0.769 0.244 0.001 7.8 -129.2 102.2
C4 1.038 -1.261 0.031 -144.5 24.3 6.7
C5 0.245 0.715 -1.184 -21.6 29.8 -14.9
C6 -1.159 0.387 -1.560 -21.0 107.8 -19.2
F7 -1.230 -0.847 -1.977 -22.3 -62.2 -14.2
H8 0.290 -0.977 2.510 4.9 -7.1 3.0
H9 -0.330 0.478 3.244 -24.0 41.4 48.1
H10 0.008 1.739 1.129 -14.6 -32.8 9.0
H11 -0.092 -2.037 0.196 60.9 57.1 3.6
H12 1.102 -1.576 -0.935 40.6 -22.0 -57.0
H13 1.618 -1.539 0.827 45.2 -15.4 29.5
H14 0.195 1.772 -0.953 12.7 18.8 -27.6
H15 0.891 0.313 -1.944 10.6 19.1 -17.9
H16 -1.543 1.156 -2.391 25.5 -39.7 25.8
H17 -1.817 0.718 -0.746 -4.9 -26.8 7.0

Bond to hydrogen, length, relaxed length, force on H away from its neighbour:
C1–H8 1.077 1.079 8.1
C1–H9 1.011 1.078 65.8
C2–H10 1.147 1.085 -31.8
C4–H11 1.381 1.095 -81.5
C4–H12 1.018 1.086 63.4
C4–H13 1.023 1.088 52.7
C5–H14 1.083 1.093 11.9
C5–H15 1.075 1.091 11.9
C6–H16 1.196 1.090 -51.7
C6–H17 1.098 1.089 0.0